Bond lengths and angles (computed, gas phase, atoms numbered as in the SMILES, hydrogens last)

**Nc1cc(SCOC(F)(F)F)nnn1**

{"bond": "N1-C2", "length_angstrom": 1.357}
{"bond": "C2:C3", "length_angstrom": 1.389}
{"bond": "C3:C4", "length_angstrom": 1.379}
{"bond": "C4-S5", "length_angstrom": 1.758}
{"bond": "S5-C6", "length_angstrom": 1.781}
{"bond": "C6-O7", "length_angstrom": 1.433}
{"bond": "O7-C8", "length_angstrom": 1.343}
{"bond": "C8-F9", "length_angstrom": 1.341}
{"bond": "C8-F10", "length_angstrom": 1.333}
{"bond": "C8-F11", "length_angstrom": 1.319}
{"bond": "C4:N12", "length_angstrom": 1.339}
{"bond": "N12:N13", "length_angstrom": 1.321}
{"bond": "N13:N14", "length_angstrom": 1.310}
{"bond": "N14:C2", "length_angstrom": 1.348}

{"angle": "N1-C2-C3", "value_degrees": 123.4}
{"angle": "N1-C2-N14", "value_degrees": 115.3}
{"angle": "C3-C2-N14", "value_degrees": 121.3}
{"angle": "C2-C3-C4", "value_degrees": 114.8}
{"angle": "C3-C4-S5", "value_degrees": 118.8}
{"angle": "C3-C4-N12", "value_degrees": 122.7}
{"angle": "S5-C4-N12", "value_degrees": 118.5}
{"angle": "C4-S5-C6", "value_degrees": 100.9}
{"angle": "S5-C6-O7", "value_degrees": 108.7}
{"angle": "C6-O7-C8", "value_degrees": 114.2}
{"angle": "O7-C8-F9", "value_degrees": 112.0}
{"angle": "O7-C8-F10", "value_degrees": 112.8}
{"angle": "O7-C8-F11", "value_degrees": 108.2}
{"angle": "F9-C8-F10", "value_degrees": 106.6}

**C#CC/C=C\CC(F)(F)F**

{"bond": "C1#C2", "length_angstrom": 1.205}
{"bond": "C2-C3", "length_angstrom": 1.464}
{"bond": "C3-C4", "length_angstrom": 1.503}
{"bond": "C4=C5", "length_angstrom": 1.333}
{"bond": "C5-C6", "length_angstrom": 1.500}
{"bond": "C6-C7", "length_angstrom": 1.507}
{"bond": "C7-F8", "length_angstrom": 1.338}
{"bond": "C7-F9", "length_angstrom": 1.339}
{"bond": "C7-F10", "length_angstrom": 1.339}

{"angle": "C1-C2-C3", "value_degrees": 178.8}
{"angle": "C2-C3-C4", "value_degrees": 111.8}
{"angle": "C3-C4-C5", "value_degrees": 126.4}
{"angle": "C4-C5-C6", "value_degrees": 125.7}
{"angle": "C5-C6-C7", "value_degrees": 112.4}
{"angle": "C6-C7-F8", "value_degrees": 112.0}
{"angle": "C6-C7-F9", "value_degrees": 111.8}
{"angle": "C6-C7-F10", "value_degrees": 111.2}
{"angle": "F8-C7-F9", "value_degrees": 107.2}
{"angle": "F8-C7-F10", "value_degrees": 107.2}
{"angle": "F9-C7-F10", "value_degrees": 107.1}

**CN(C)/C(=N/O)c1cc(C(=O)O)cnc1OC(F)(F)F**

{"bond": "C1-N2", "length_angstrom": 1.457}
{"bond": "N2-C3", "length_angstrom": 1.452}
{"bond": "N2-C4", "length_angstrom": 1.385}
{"bond": "C4=N5", "length_angstrom": 1.285}
{"bond": "N5-O6", "length_angstrom": 1.411}
{"bond": "C4-C7", "length_angstrom": 1.483}
{"bond": "C7:C8", "length_angstrom": 1.380}
{"bond": "C8:C9", "length_angstrom": 1.396}
{"bond": "C9-C10", "length_angstrom": 1.480}
{"bond": "C10=O11", "length_angstrom": 1.204}
{"bond": "C10-O12", "length_angstrom": 1.347}
{"bond": "C9:C13", "length_angstrom": 1.387}
{"bond": "C13:N14", "length_angstrom": 1.338}
{"bond": "N14:C15", "length_angstrom": 1.312}
{"bond": "C15-O16", "length_angstrom": 1.368}
{"bond": "O16-C17", "length_angstrom": 1.363}
{"bond": "C17-F18", "length_angstrom": 1.323}
{"bond": "C17-F19", "length_angstrom": 1.324}
{"bond": "C17-F20", "length_angstrom": 1.323}
{"bond": "C15:C7", "length_angstrom": 1.401}

{"angle": "C1-N2-C3", "value_degrees": 112.9}
{"angle": "C1-N2-C4", "value_degrees": 116.3}
{"angle": "C3-N2-C4", "value_degrees": 115.4}
{"angle": "N2-C4-N5", "value_degrees": 119.3}
{"angle": "N2-C4-C7", "value_degrees": 117.1}
{"angle": "N5-C4-C7", "value_degrees": 123.4}
{"angle": "C4-N5-O6", "value_degrees": 110.7}
{"angle": "C4-C7-C8", "value_degrees": 120.9}
{"angle": "C4-C7-C15", "value_degrees": 122.7}
{"angle": "C8-C7-C15", "value_degrees": 116.4}
{"angle": "C7-C8-C9", "value_degrees": 119.5}
{"angle": "C8-C9-C10", "value_degrees": 118.8}
{"angle": "C8-C9-C13", "value_degrees": 118.5}
{"angle": "C10-C9-C13", "value_degrees": 122.6}